Heats of reaction, calculated (isolated molecules, 298.15 K, machine-learned potential, ±0.03 eV):

reaction: reaction enthalpy (eV); ΔG (eV); log10 K
- BrC1C=CC=CC=C1 + chlorine, ClCl → ClC1(Br)C=CC=CC=C1 + hydrogen chloride, Cl: -1.112; -1.074; 18.2
- C=CC1C=CC=CC=C1 + bromine, BrBr → C=CC1C=CC=CC(Br)C1Br: -1.028; -0.546; 9.2
- CC1C=CC=CC=C1 + bromine, BrBr → CC1C=CC(Br)C(Br)C=C1: -0.698; -0.226; 3.8
- COC1C=CC=CC=C1 + ethylene, C=C → COC1C=CC2C=CC1CC2: -1.220; -0.640; 10.8